Calculated positions (Å), a relaxed molecule. Atoms in the order of the SMILES, hydrogens last

# C=C(C)N(C(=O)O)[S@@](C)=O

19
C=C(C)N(C(=O)O)[S@@](C)=O
C -1.546 1.024 -0.608
C -0.869 0.309 0.287
C -1.039 0.391 1.769
N 0.128 -0.625 -0.186
C -0.182 -1.965 -0.045
O -1.271 -2.376 0.266
O 0.861 -2.765 -0.331
S 1.788 -0.151 -0.211
C 1.611 1.175 -1.399
O 2.111 0.513 1.057
H -1.385 0.894 -1.668
H -2.290 1.737 -0.283
H -1.333 -0.583 2.159
H -0.098 0.679 2.235
H -1.808 1.117 2.022
H 0.533 -3.662 -0.204
H 1.249 0.770 -2.341
H 2.610 1.587 -1.516
H 0.934 1.926 -1.001

Double bonds: C1=C2, C5=O6, S8=O10

Angles: C1–C2–C3 125°, C1–C2–N4 119°, C3–C2–N4 116°, C2–N4–C5 116°, C2–N4–S8 119°, C5–N4–S8 119°, N4–C5–O6 124°, N4–C5–O7 112°, O6–C5–O7 124°, N4–S8–C9 97°, N4–S8–O10 109°, C9–S8–O10 105°